Vibrations, calculated (gas phase, harmonic)

**COC(=O)C[C@@H](Cl)c1ccc(OC)cc1, C11H13ClO3**

Harmonic vibrations (cm^-1): 16, 28, 46, 80, 106, 120, 154, 155, 175, 195, 247, 272, 278, 303, 362, 395, 422, 444, 481, 548, 564, 617, 643, 689, 737, 745, 802, 825, 836, 849, 921, 949, 979, 985, 1026, 1031, 1082, 1094, 1130, 1181, 1183, 1186, 1197, 1213, 1219, 1229, 1238, 1271, 1289, 1326, 1340, 1376, 1399, 1458, 1471, 1480, 1481, 1497, 1507, 1508, 1518, 1556, 1632, 1664, 1790, 3023, 3067, 3068, 3092, 3123, 3138, 3150, 3160, 3182, 3183, 3186, 3208, 3224
Zero-point energy: 140.6 kcal/mol
Entropy at 298.15 K (vibrations below 60 cm^-1 counted as 60): 520.4 J/(mol K)
Rotational constants (GHz): 0.643, 0.339, 0.254

**C[S@@](=O)C[C@](N)(O)C(F)(F)F, C4H8F3NO2S**

Harmonic vibrations (cm^-1): 62, 66, 107, 192, 216, 224, 243, 266, 288, 299, 341, 362, 386, 403, 447, 518, 585, 593, 629, 652, 709, 744, 782, 884, 894, 953, 955, 1003, 1068, 1132, 1165, 1210, 1217, 1231, 1262, 1289, 1338, 1417, 1442, 1455, 1475, 1479, 1673, 3044, 3056, 3138, 3151, 3160, 3509, 3560, 3591
Zero-point energy: 85.6 kcal/mol
Entropy at 298.15 K (vibrations below 60 cm^-1 counted as 60): 442.8 J/(mol K)
Rotational constants (GHz): 1.648, 0.678, 0.651

**CN(C)[C@@H]1CS1, C4H9NS**

Harmonic vibrations (cm^-1): 89, 184, 208, 257, 322, 407, 448, 514, 562, 677, 808, 916, 974, 1023, 1073, 1081, 1120, 1133, 1179, 1210, 1258, 1364, 1421, 1442, 1476, 1491, 1497, 1506, 1517, 1527, 2976, 2996, 3089, 3103, 3134, 3138, 3144, 3177, 3228
Zero-point energy: 81.0 kcal/mol
Entropy at 298.15 K (vibrations below 60 cm^-1 counted as 60): 344.2 J/(mol K)
Rotational constants (GHz): 4.912, 2.122, 1.899

**OC[C@@H]1N[C@@H]1S, C3H7NOS**

Harmonic vibrations (cm^-1): 135, 186, 244, 272, 350, 414, 506, 639, 714, 774, 840, 915, 954, 1010, 1072, 1116, 1136, 1187, 1206, 1250, 1305, 1338, 1387, 1434, 1440, 1512, 2694, 3022, 3105, 3150, 3175, 3474, 3763
Zero-point energy: 65.4 kcal/mol
Entropy at 298.15 K (vibrations below 60 cm^-1 counted as 60): 335.3 J/(mol K)
Rotational constants (GHz): 4.109, 2.492, 1.898

**CO[C@@](C)(N)c1nc(S)c2nncnc2n1, C8H10N6OS**

Harmonic vibrations (cm^-1): 24, 58, 86, 109, 150, 173, 180, 209, 220, 264, 285, 303, 332, 346, 362, 400, 409, 426, 449, 495, 540, 551, 591, 608, 638, 671, 749, 787, 826, 862, 880, 905, 935, 946, 978, 984, 1029, 1057, 1085, 1101, 1138, 1156, 1184, 1214, 1224, 1302, 1315, 1364, 1377, 1402, 1413, 1435, 1476, 1488, 1492, 1502, 1509, 1523, 1555, 1587, 1606, 1654, 2677, 3018, 3058, 3083, 3141, 3144, 3167, 3209, 3509, 3599
Zero-point energy: 120.8 kcal/mol
Entropy at 298.15 K (vibrations below 60 cm^-1 counted as 60): 501.0 J/(mol K)
Rotational constants (GHz): 0.754, 0.367, 0.280